Enthalpies of isomers, computed (isolated molecules, 298.15 K):

C4H5F4N (±0.4 kcal/mol)

isomer,relative enthalpy (kcal/mol)
FC/N=C/CC(F)(F)F,0.0
FCC/N=C/C(F)(F)F,9.9

C15H33N5O (±0.3 kcal/mol)

isomer,relative enthalpy (kcal/mol)
CN1CCC(CC[C@]2(C)CC[C@@H](NN)OC[C@@H]2NN)CC1,0.0
CN1CCC(CC[C@]2(C)CC[C@@H](NN)OC[C@H]2NN)CC1,0.4
CN1CCC(CC[C@]2(C)CC[C@H](NN)OC[C@H]2NN)CC1,2.5

C5H10O2 (±0.17 kcal/mol)

isomer,relative enthalpy (kcal/mol)
C[C@H](CO)[C@@H]1CO1,0.0
C[C@H](CO)[C@H]1CO1,0.1

C14H23FN8O (±0.3 kcal/mol)

isomer,relative enthalpy (kcal/mol)
C=C/C(=N\c1[nH]nnc1NC(=O)CF)[C@H]1C[C@H](N)CC[C@H](CN)N1,0.0
C=C/C(=N/c1[nH]nnc1NC(=O)CF)[C@H]1C[C@H](N)CC[C@@H](CN)N1,1.2
C=C/C(=N/c1[nH]nnc1NC(=O)CF)[C@H]1C[C@H](N)CC[C@H](CN)N1,2.6
C=C/C(=N/c1[nH]nnc1NC(=O)CF)[C@H]1C[C@@H](N)CC[C@H](CN)N1,4.9